Conformers, computed (gas phase, atoms numbered as in the SMILES, hydrogens last, from a machine-learned potential, ±0.4 kJ/mol)

CS(=O)(=O)[C@@H]1O[C@H]1Cl

conformer: shape; energy above the lowest (kJ/mol)
1: C1-S2-C5-O6 -61°; 0.00
2: C1-S2-C5-O6 164°; 10.43

CO[P@@](C)(=O)OC[SiH3]

conformer: shape | energy above the lowest (kJ/mol)
1: C1-O2-P3-C4 -175°; O2-P3-O6-C7 -156°; P3-O6-C7-Si8 163° | 0.00
2: C1-O2-P3-C4 -97°; O2-P3-O6-C7 -75°; P3-O6-C7-Si8 -173° | 0.20
3: C1-O2-P3-C4 -104°; O2-P3-O6-C7 -77°; P3-O6-C7-Si8 74° | 1.02
4: C1-O2-P3-C4 -177°; O2-P3-O6-C7 -143°; P3-O6-C7-Si8 -107° | 1.39
5: C1-O2-P3-C4 -98°; O2-P3-O6-C7 -76°; P3-O6-C7-Si8 -99° | 4.24

N#C[C@@H]1CCC[C@@H](N=[N+]=[N-])C1

1: C6-C7-N8-N9 -62°; C2 on C3 equatorial; N8 on C7 axial | 0.00
2: C6-C7-N8-N9 -66°; C2 on C3 axial; N8 on C7 equatorial | 0.59
3: C6-C7-N8-N9 62°; C2 on C3 axial; N8 on C7 equatorial | 1.64
4: C6-C7-N8-N9 56°; C2 on C3 equatorial; N8 on C7 axial | 13.26
5: C6-C7-N8-N9 -63° | 24.49

CN(C)[C@@H](OC#N)[C@@H](NC(=O)NC1CC1)[C@]1(Cl)CSCN1

1: C1-N2-C4-O5 139°; N2-C4-O5-C6 -52°; N2-C4-C8-N9 60°; C4-C8-N9-C10 -135°; C8-N9-C10-O11 14°; hydrogen bond N21-H···O5 2.06 Å | 0.00
2: C1-N2-C4-O5 -58°; N2-C4-O5-C6 -91°; N2-C4-C8-N9 30°; C4-C8-N9-C10 -129°; C8-N9-C10-O11 5° | 11.30
3: C1-N2-C4-O5 -179°; N2-C4-O5-C6 -155°; N2-C4-C8-N9 177°; C4-C8-N9-C10 -68°; C8-N9-C10-O11 -20°; hydrogen bond N21-H···N2 2.20 Å | 18.54
4: C1-N2-C4-O5 -178°; N2-C4-O5-C6 -157°; N2-C4-C8-N9 173°; C4-C8-N9-C10 -117°; C8-N9-C10-O11 4°; hydrogen bond N21-H···N2 2.23 Å | 21.37
5: C1-N2-C4-O5 65°; N2-C4-O5-C6 -143°; N2-C4-C8-N9 174°; C4-C8-N9-C10 -82°; C8-N9-C10-O11 5°; hydrogen bond N21-H···O5 2.13 Å | 22.43

C#CC[C@@H](C=C)C[C@@H](C=C)CCl

1: C2-C3-C4-C5 -62°; C3-C4-C5-C6 -117°; C3-C4-C7-C8 180°; C4-C7-C8-C9 175°; C7-C8-C9-C10 -117° | 0.00
2: C2-C3-C4-C5 -62°; C3-C4-C5-C6 -118°; C3-C4-C7-C8 171°; C4-C7-C8-C9 133°; C7-C8-C9-C10 -122° | 2.33
3: C2-C3-C4-C5 176°; C3-C4-C5-C6 -117°; C3-C4-C7-C8 179°; C4-C7-C8-C9 169°; C7-C8-C9-C10 116° | 2.38
4: C2-C3-C4-C5 65°; C3-C4-C5-C6 -115°; C3-C4-C7-C8 -176°; C4-C7-C8-C9 175°; C7-C8-C9-C10 2° | 2.47
5: C2-C3-C4-C5 172°; C3-C4-C5-C6 10°; C3-C4-C7-C8 179°; C4-C7-C8-C9 178°; C7-C8-C9-C10 -116° | 4.51

C#CC[C@@H](C=C)C[C@H](C=C)CCl

1: C2-C3-C4-C5 65°; C3-C4-C5-C6 -116°; C3-C4-C7-C8 175°; C4-C7-C8-C9 -64°; C7-C8-C9-C10 123° | 0.00
2: C2-C3-C4-C5 170°; C3-C4-C5-C6 112°; C3-C4-C7-C8 166°; C4-C7-C8-C9 -67°; C7-C8-C9-C10 124° | 0.39
3: C2-C3-C4-C5 64°; C3-C4-C5-C6 -117°; C3-C4-C7-C8 174°; C4-C7-C8-C9 -63°; C7-C8-C9-C10 120° | 3.05
4: C2-C3-C4-C5 170°; C3-C4-C5-C6 110°; C3-C4-C7-C8 167°; C4-C7-C8-C9 -66°; C7-C8-C9-C10 118° | 4.46
5: C2-C3-C4-C5 -68°; C3-C4-C5-C6 109°; C3-C4-C7-C8 166°; C4-C7-C8-C9 -66°; C7-C8-C9-C10 117° | 5.89